# Geometry and vibrations of CC(C)Oc1nnc(C(C)(C)CO)cc1SCC#N, C13H19N3O2S (calculated, isolated molecules, Å, at the energy minimum)

38
CC(C)Oc1nnc(C(C)(C)CO)cc1SCC#N
N 2.456 -3.695 3.039
N -0.947 0.546 -1.072
C 1.164 0.100 0.644
C -0.189 1.559 -0.687
C -0.828 3.873 -0.035
C -1.778 2.900 -2.098
H 0.737 -1.047 2.989
S 2.561 -0.199 1.668
C -0.242 -3.260 0.075
C 0.634 -4.489 0.090
H -1.099 4.862 -0.406
H 1.496 -4.356 -0.561
H 0.431 4.495 -2.364
H 2.177 -0.721 3.955
C 2.167 -2.576 3.008
C 0.316 -0.931 0.163
H -1.595 1.207 -2.941
H -0.544 -3.007 -0.939
H 0.991 -4.698 1.097
H 0.038 3.991 0.616
H -1.656 3.492 0.564
C -1.456 -3.380 0.968
N -0.701 -0.702 -0.639
H 0.060 -5.344 -0.265
O -1.632 2.116 -3.260
H 0.837 2.860 -2.894
H -2.088 -4.197 0.621
O 0.595 -2.173 0.563
H -1.147 -3.595 1.990
C 0.654 3.484 -2.021
H -2.042 -2.463 0.949
H -1.985 3.917 -2.433
C 1.817 -1.160 3.027
H -2.629 2.561 -1.501
H 1.563 3.526 -1.420
C 0.893 1.365 0.196
H 1.497 2.198 0.525
C -0.527 2.943 -1.213

Frequencies (harmonic, cm-1): 26, 33, 42, 54, 76, 98, 117, 121, 135, 172, 181, 208, 216, 222, 224, 238, 252, 255, 287, 307, 320, 340, 348, 364, 416, 426, 437, 464, 477, 492, 521, 553, 578, 612, 675, 690, 728, 764, 786, 838, 871, 875, 914, 925, 933, 942, 953, 957, 958, 975, 992, 1038, 1102, 1108, 1116, 1141, 1181, 1189, 1208, 1214, 1215, 1239, 1255, 1271, 1303, 1341, 1359, 1377, 1387, 1396, 1402, 1415, 1421, 1429, 1443, 1450, 1468, 1488, 1491, 1493, 1494, 1504, 1505, 1510, 1518, 1519, 1561, 1616, 2298, 3020, 3032, 3036, 3041, 3051, 3083, 3084, 3099, 3106, 3111, 3112, 3122, 3132, 3134, 3135, 3143, 3144, 3197, 3756
Zero-point energy: 816 kJ/mol
Entropy at 298.15 K (vibrations below 60 cm^-1 counted as 60): 617.4 J/(mol K)
Rotational constants (GHz): 0.614, 0.203, 0.166